## Calculated geometry (isolated molecules, Å, at the energy minimum)

25
C7H13NO4
H 1.1001 -3.9303 -1.6569
H -0.6393 0.2172 3.0178
H 1.8612 -2.6116 -2.5605
C -0.6315 1.0159 -0.2948
H 0.8254 -1.3943 1.6751
H 0.5587 2.2942 3.1428
H -1.6446 3.0968 -1.5247
H 0.7434 2.3216 1.5231
C 0.7277 -1.6239 -0.4316
C -0.5862 0.9062 2.1737
H -1.5219 1.7314 -2.6471
C -2.0460 2.1190 -1.7778
H 2.8718 -3.7160 -1.5864
C 1.9153 -3.2114 -1.6562
H -1.4220 -0.5622 0.8606
O -0.1461 -1.6545 -1.2629
O -1.8979 1.2173 -0.6755
O 1.8374 -2.3723 -0.4991
C -0.5414 0.0777 0.8849
O 0.3128 1.5760 -0.7981
H -1.5133 1.4905 2.1705
C 0.7233 -0.7570 0.7959
H -3.1117 2.1771 -1.9653
H 1.6032 -0.1176 0.7715
N 0.6219 1.7102 2.3211
SMILES: COC(=O)C[C@@H](CN)C(=O)OC

23
C7H12N2O2
H -3.0612 -2.4363 -1.1616
C 0.2567 -0.2707 -0.4956
H -1.6521 1.0133 1.0549
O -1.4985 -1.4538 0.6651
C -2.1179 -2.9117 -1.4161
H 1.1758 -0.8248 -0.6891
C 0.4474 0.6065 0.7315
C -0.8624 -1.2633 -0.3434
H -1.8849 -3.6643 -0.6677
H 3.0209 0.0333 1.5721
H 0.4669 -0.0380 1.6137
N 2.8897 0.4306 0.6514
H 3.7484 0.9057 0.4125
H 1.8011 1.9368 -0.2748
C -0.7258 1.5734 0.9365
H -2.1654 -3.3540 -2.4041
H 1.8063 2.0890 1.4766
H -0.5757 2.1623 1.8416
C -0.8737 2.4978 -0.1895
C 1.7686 1.3648 0.6543
H 0.0655 0.3321 -1.3863
O -1.0718 -1.9357 -1.4827
N -0.9579 3.2070 -1.0991
SMILES: COC(=O)C[C@@H](CN)CC#N

27
C7H16NO2P
H -0.7939 -0.4458 3.0731
C 0.8502 0.3732 0.5886
H -0.0537 0.5622 -2.4302
N 0.7232 -0.0509 -2.2165
H 1.3153 4.2995 -0.0851
C -1.4497 -1.0761 2.4750
H -1.1218 -0.0428 -0.1328
H 1.8582 -0.0256 0.4892
H 1.1487 -1.7888 -1.1705
C -1.9057 -2.8043 0.3538
O 1.9896 2.3349 -0.0385
H -1.5584 -3.3927 -0.4933
H -2.3782 -3.4869 1.0596
H 1.0658 -0.4232 -3.0912
C 0.2881 -1.1362 -1.3383
C 2.0021 3.6438 -0.6141
O -0.2090 2.2635 -0.4725
H -2.2354 -0.4591 2.0357
H -2.6494 -2.0825 0.0099
C 0.7917 1.7354 -0.0526
C -0.1832 -0.5891 0.0074
H 0.6723 0.5393 1.6543
H 3.0225 3.9956 -0.5159
H -1.9047 -1.8042 3.1462
P -0.4914 -1.9818 1.1937
H -0.5055 -1.7512 -1.7744
H 1.7124 3.5937 -1.6606
SMILES: COC(=O)C[C@@H](CN)P(C)C

17
C4H10BrNO
H -0.9403 2.2787 0.8446
H 2.2681 -0.6524 0.4777
H 0.3085 -1.7743 -1.3732
H 0.3345 2.2085 2.0723
H 0.1049 0.6721 -1.0532
H 0.7656 2.3688 0.3541
C 0.0674 1.9149 1.0614
C 0.5784 -1.3144 -0.4237
H 2.5414 -1.8567 -0.5825
Br -2.3105 -0.6889 -2.0911
N 2.0037 -1.0155 -0.4283
H -2.2364 0.6648 -0.0262
C -1.7010 -0.2374 -0.3011
H -1.9991 -1.0553 0.3476
C -0.1973 -0.0259 -0.2662
O 0.1453 0.5050 1.0063
H 0.2666 -1.9921 0.3814
SMILES: CO[C@@H](CN)CBr

20
C5H11NO3
O -2.2538 0.3308 -0.6385
H -1.5066 0.7786 -1.1076
C 0.7097 0.1938 0.3272
O -2.5559 -0.7480 1.2694
H 0.6465 -3.0701 0.1439
O 0.6486 -1.0911 -0.2569
H 0.1951 1.8227 -2.5370
H 0.1257 0.2059 -2.3402
H -0.3001 -2.1088 1.2944
H 1.0876 2.1644 -0.4025
C -1.8742 -0.0280 0.5843
C -0.5676 0.5553 1.1084
C 0.6133 -2.1379 0.6986
H 2.0540 0.8967 -1.1647
C 1.0561 1.1503 -0.7992
H 1.4827 -2.0799 1.3601
N 0.0437 1.0921 -1.8558
H 1.5433 0.2253 1.0409
H -0.6636 1.6428 1.1414
H -0.4847 0.2049 2.1337
SMILES: CO[C@@H](CN)CC(=O)O

22
C6H13NO2
C -1.3414 1.6423 2.1511
H -1.9141 0.9325 -1.0486
N -1.8111 -0.0725 -1.1129
H -0.9359 1.1233 3.0251
H -2.3377 1.2480 1.9403
H 0.1943 -0.3236 1.6658
C 1.0807 0.2967 -0.1940
H -1.1554 -0.2639 -1.8589
H 0.7974 0.8925 -1.0627
C -1.2858 -0.5956 0.1379
O -0.4737 1.5228 1.0452
C 1.5998 -1.0294 -0.6578
H 1.8707 -1.7412 0.1163
H -1.4247 2.7023 2.3741
H -0.9753 -1.6277 -0.0251
O 0.9009 -1.6353 -1.7563
H 1.8723 0.8372 0.3275
H 2.9690 -1.9675 -2.1156
C 2.2424 -1.1810 -1.9607
H 2.3350 -0.3126 -2.6008
C -0.1145 0.1830 0.7389
H -2.0929 -0.6302 0.8712
SMILES: CO[C@@H](CN)C[C@@H]1CO1